Geometry, calculated (isolated molecules, Å, at the energy minimum):

**O/C(=C/c1ccccc1)Cc1ccncc1, C14H13NO**

Rotational constants (GHz): 0.925, 0.329, 0.258

29
O/C(=C/c1ccccc1)Cc1ccncc1 C14H13NO
H -0.7134 -0.0265 -1.4335
C -1.5284 0.1607 -0.7370
C -2.0936 1.9549 0.9788
C 3.3983 -1.8707 -0.8735
N -0.9976 4.0996 0.9783
C -1.6050 -0.9662 0.2449
C -0.2935 3.6843 -0.0760
H -2.4479 3.5778 2.3363
C -1.8800 3.2319 1.4821
H 0.4208 4.3905 -0.4798
C -0.4316 2.4268 -0.6514
H 4.4165 -1.8923 -1.2349
H -2.8775 -1.7846 1.4111
H 1.0488 0.3098 0.2221
H -2.4621 0.1500 -1.3045
H 0.1790 2.1512 -1.5014
C -1.3508 1.5278 -0.1192
C 2.6862 -3.0553 -0.7129
C 2.7959 -0.6614 -0.5471
H -2.8253 1.3052 1.4360
H -0.8911 -2.6560 1.2181
C 1.4888 -0.6326 -0.0726
C -0.6302 -1.8306 0.5615
H 3.3487 0.2629 -0.6441
C 0.7531 -1.8135 0.0679
O -2.8659 -1.0656 0.7732
H 0.8292 -3.9500 -0.1253
H 3.1491 -4.0023 -0.9525
C 1.3796 -3.0258 -0.2445

**O/C(=C\c1ccccc1)Cc1ccncc1, C14H13NO**

Rotational constants (GHz): 1.110, 0.259, 0.233

29
O/C(=C\c1ccccc1)Cc1ccncc1 C14H13NO
H -2.1940 0.0467 -1.6319
C 2.4959 -0.6015 -0.3599
C 2.5006 -1.2659 -1.5819
H -5.4671 1.2255 0.8668
C 3.0740 -0.6507 -2.6881
O -0.0560 -1.4316 2.1802
H 0.1825 0.3128 -0.6565
H 2.0634 -2.2511 -1.6749
N 3.6312 0.5624 -2.6581
C -4.4238 0.9703 0.7490
C -1.7112 0.3043 0.4415
H 3.0869 -1.1550 -3.6457
H 1.9171 -2.2978 0.8071
C -0.2973 -0.0471 0.2423
H -1.5620 0.7370 2.5450
H 4.0796 2.1762 -1.4676
C 1.8634 -1.2084 0.8557
H -4.5733 0.6319 -1.3664
H -1.0030 -1.2638 2.2403
H 2.4103 -0.9110 1.7533
C 3.6237 1.1946 -1.4815
C -3.9201 0.6366 -0.5052
C -2.5803 0.3086 -0.6559
C -2.2261 0.6634 1.6930
C -3.5712 0.9868 1.8454
H 3.1014 1.2286 0.6004
C 3.0769 0.6620 -0.3208
H -3.9458 1.2684 2.8196
C 0.4243 -0.8323 1.0548